Computed positions (Å) and forces (eV/Å, ±0.009), a distorted molecule. Atoms in the order of the SMILES, hydrogens last

CC(=O)NCC(=O)[C@@H](O)C(C)C:

Energy above the relaxed shape: 1.663 eV

C1: at (3.554, 2.758, 0.062); force (-0.618, 7.452, 0.504)
C2: at (2.219, 2.511, 0.535); force (-0.857, -2.445, 0.454)
O3: at (1.729, 2.833, 1.604); force (0.170, 0.439, -0.192)
N4: at (1.612, 1.614, -0.282); force (-0.949, -0.121, -0.051)
C5: at (0.379, 0.994, 0.110); force (-0.109, 0.172, -0.141)
C6: at (-0.075, 0.040, -0.961); force (-0.037, -0.033, -0.012)
O7: at (0.620, -0.211, -1.925); force (-0.002, 0.006, -0.003)
C8: at (-1.441, -0.601, -0.821); force (0.008, -0.004, 0.028)
O9: at (-1.683, -1.445, -1.915); force (0.013, -0.014, -0.020)
C10: at (-1.592, -1.363, 0.504); force (0.027, 0.021, -0.001)
C11: at (-0.537, -2.455, 0.636); force (-0.007, 0.016, -0.030)
C12: at (-2.997, -1.941, 0.601); force (-0.005, -0.001, 0.013)
H13: at (4.289, 2.895, 0.782); force (1.377, -0.646, 1.253)
H14: at (3.410, 4.158, -0.066); force (0.363, -3.384, 0.295)
H15: at (3.834, 2.660, -0.918); force (0.629, -1.335, -2.146)
H16: at (2.027, 1.311, -1.145); force (0.014, -0.067, 0.033)
H17: at (0.496, 0.447, 1.050); force (0.027, 0.003, 0.010)
H18: at (-0.401, 1.739, 0.293); force (-0.013, -0.042, -0.005)
H19: at (-2.171, 0.220, -0.824); force (-0.008, 0.007, -0.001)
H20: at (-0.908, -1.371, -2.487); force (-0.009, 0.001, 0.004)
H21: at (-1.462, -0.635, 1.310); force (-0.002, -0.009, -0.008)
H22: at (-0.627, -3.162, -0.188); force (-0.003, -0.003, 0.003)
H23: at (-0.671, -3.000, 1.568); force (0.001, -0.012, 0.021)
H24: at (0.477, -2.054, 0.627); force (0.002, 0.003, 0.002)
H25: at (-3.169, -2.650, -0.207); force (-0.003, -0.006, -0.008)
H26: at (-3.129, -2.460, 1.550); force (-0.003, 0.003, -0.003)
H27: at (-3.751, -1.157, 0.532); force (-0.006, -0.001, 0.001)